Distorted molecules, calculated positions (Å), relaxed positions (Å), forces (eV/Å, ±0.009) and work on the way back, half of force times distance (eV). Atoms in the order of the SMILES, hydrogens last

C#C[C@@H](CBr)CC=O:

atom x y z x0 y0 z0 Fx Fy Fz work
C1 1.799 1.093 1.892 1.820 1.130 1.966 9.728 7.696 8.149 0.546
C2 1.049 0.516 1.300 1.012 0.527 1.306 -9.437 -6.629 -7.176 0.117
C3 -0.037 -0.215 0.461 0.033 -0.194 0.492 3.651 3.453 0.381 0.170
C4 -1.359 0.450 0.594 -1.353 0.437 0.591 -1.721 -1.527 -1.856 0.008
Br5 -1.396 2.185 -0.212 -1.426 2.221 -0.181 -0.160 0.460 -0.219 0.007
C6 0.533 -0.271 -0.971 0.531 -0.332 -0.945 0.268 -4.540 1.546 0.158
C7 -0.252 -1.259 -1.793 -0.277 -1.285 -1.776 -2.415 -1.365 0.632 0.053
O8 -1.165 -1.989 -1.338 -1.176 -1.970 -1.350 2.267 1.737 -0.845 0.009
H9 2.520 1.712 2.562 2.527 1.663 2.552 -1.814 -1.676 -1.839 0.044
H10 -0.116 -1.126 0.925 -0.085 -1.200 0.904 -0.255 -2.574 0.561 0.085
H11 -2.095 -0.250 0.018 -2.082 -0.156 0.053 0.981 1.575 1.197 0.101
H12 -1.651 0.596 1.610 -1.650 0.556 1.627 -0.202 -0.090 0.576 0.007
H13 0.601 0.639 -1.408 0.550 0.640 -1.444 0.008 2.865 -1.373 0.026
H14 1.590 -0.701 -0.988 1.564 -0.692 -0.953 -1.142 0.546 0.308 0.023
H15 -0.035 -1.341 -2.865 0.012 -1.344 -2.840 0.243 0.068 -0.040 0.005

Sum of the work: 1.359 eV. Energy above the relaxed shape: 1.336 eV

CP(C)CC(=O)O/N=C\CN:

atom x y z x0 y0 z0 Fx Fy Fz work
C1 2.117 2.208 2.008 2.086 2.201 1.905 0.080 2.097 -6.010 0.301
P2 0.421 2.222 1.597 0.275 2.190 1.630 -3.679 -0.666 -0.545 0.270
C3 0.248 1.923 -0.245 0.253 1.999 -0.198 10.883 3.380 2.214 0.208
C4 -0.226 0.505 1.972 -0.145 0.456 2.168 7.123 -0.460 5.324 0.822
C5 0.576 -0.784 1.405 0.600 -0.599 1.417 -1.704 5.995 0.364 0.536
O6 1.752 -0.951 1.556 1.723 -0.953 1.621 -0.758 -1.251 -0.016 0.012
O7 -0.274 -1.022 0.401 -0.194 -1.064 0.397 1.506 -2.642 0.534 0.115
N8 0.408 -2.065 -0.438 0.469 -2.031 -0.407 4.498 2.198 7.175 0.286
C9 -0.251 -2.029 -1.399 -0.268 -2.303 -1.410 8.964 -10.230 -6.783 1.363
C10 -1.414 -1.936 -1.753 -1.601 -1.708 -1.750 -14.238 10.595 -0.589 2.538
N11 -2.119 -2.101 -2.851 -2.013 -2.160 -3.075 2.537 -2.015 -11.730 1.508
H12 2.486 3.172 1.514 2.486 3.122 1.478 -0.142 -1.169 0.862 0.014
H13 2.505 1.410 1.454 2.584 1.344 1.455 1.369 -1.314 -0.472 0.097
H14 2.334 2.185 2.958 2.295 2.209 2.975 0.988 -0.123 4.974 0.022
H15 1.040 1.148 -0.461 0.934 1.224 -0.551 -1.559 0.471 -0.543 0.125
H16 -0.668 1.908 -0.445 -0.757 1.766 -0.532 -7.462 -1.131 -1.935 0.497
H17 0.650 2.953 -0.640 0.543 2.951 -0.641 -0.597 -1.899 0.092 0.034
H18 -1.213 0.596 1.983 -1.220 0.327 2.055 -4.243 -0.471 -0.452 0.062
H19 0.108 0.530 3.137 0.117 0.383 3.223 -1.043 -0.336 -2.095 -0.070
H20 0.108 -3.142 -1.999 0.142 -3.058 -2.070 0.164 2.588 0.456 0.095
H21 -1.602 -0.684 -1.537 -1.542 -0.621 -1.633 0.754 -1.265 0.266 -0.030
H22 -2.218 -2.109 -1.155 -2.329 -2.059 -1.018 -1.374 -1.351 3.931 0.312
H23 -1.264 -1.655 -4.011 -1.464 -1.704 -3.791 -2.824 -1.411 3.455 0.697
H24 -3.033 -1.818 -3.210 -2.976 -1.911 -3.246 0.756 0.410 1.524 -0.025

Sum of the work: 9.786 eV. Energy above the relaxed shape: 11.345 eV

COc1ccc([C@@](O)(C#N)CC#N)cc1:

atom x y z x0 y0 z0 Fx Fy Fz work
C1 -2.872 -0.901 -2.951 -2.867 -0.913 -2.960 0.397 -0.318 -0.486 0.005
O2 -1.617 -1.484 -2.628 -1.609 -1.476 -2.631 -0.094 -0.003 -0.113 0.000
C3 -0.897 -0.876 -1.669 -0.890 -0.857 -1.666 -0.140 1.071 1.049 0.011
C4 0.327 -1.460 -1.329 0.339 -1.446 -1.355 1.272 0.929 0.653 0.006
C5 1.204 -0.843 -0.379 1.148 -0.889 -0.384 -2.395 -0.920 -1.522 0.092
C6 0.759 0.302 0.275 0.752 0.271 0.291 0.975 -0.665 0.490 0.011
C7 1.624 0.802 1.386 1.641 0.811 1.395 1.099 1.583 1.455 0.023
O8 3.027 0.665 1.130 3.016 0.664 1.100 -0.532 0.051 -0.552 0.011
C9 1.386 2.278 1.684 1.344 2.240 1.655 1.395 -9.159 -1.795 0.171
N10 1.154 3.334 1.865 1.135 3.360 1.849 -1.636 8.150 1.449 0.110
C11 1.468 0.020 2.722 1.465 0.014 2.701 -2.172 -2.060 -2.052 0.031
C12 0.045 0.067 3.201 0.092 0.057 3.193 6.177 -0.360 -2.002 0.155
N13 -1.007 0.113 3.568 -1.001 0.100 3.566 -5.022 0.222 1.703 -0.018
C14 -0.470 0.841 0.006 -0.469 0.849 -0.022 -1.641 0.919 -0.886 0.015
C15 -1.323 0.300 -0.984 -1.295 0.293 -0.996 1.802 -1.089 0.259 0.027
H16 -3.258 -1.515 -3.746 -3.279 -1.543 -3.739 -0.228 -0.233 -0.128 0.005
H17 -2.759 0.100 -3.351 -2.755 0.105 -3.334 0.082 0.282 0.163 0.002
H18 -3.543 -0.923 -2.108 -3.534 -0.915 -2.097 -0.240 0.092 0.348 0.001
H19 0.667 -2.326 -1.876 0.636 -2.337 -1.887 -0.105 -0.136 0.019 0.002
H20 2.126 -1.330 -0.159 2.098 -1.349 -0.148 0.516 -0.013 0.166 -0.006
H21 3.174 1.065 0.261 3.180 1.061 0.240 0.156 -0.145 0.250 -0.002
H22 1.742 -1.061 2.449 1.744 -1.018 2.492 -0.415 1.501 0.635 0.046
H23 2.102 0.389 3.460 2.141 0.411 3.457 1.145 0.644 1.133 0.028
H24 -0.791 1.773 0.502 -0.795 1.743 0.493 0.204 -0.666 -0.175 0.010
H25 -2.240 0.775 -1.221 -2.240 0.764 -1.215 -0.600 0.323 -0.065 -0.002

Sum of the work: 0.734 eV. Energy above the relaxed shape: 0.721 eV

C#C/C=C\OCC(=C)CO:

atom x y z x0 y0 z0 Fx Fy Fz work
C1 -2.988 -1.743 -0.604 -2.986 -1.803 -0.658 -3.105 -11.301 -5.299 0.479
C2 -2.702 -0.767 -0.121 -2.704 -0.734 -0.170 2.633 9.713 3.936 0.061
C3 -2.306 0.553 0.337 -2.353 0.531 0.377 -4.805 -2.653 -2.436 0.093
C4 -1.223 0.680 0.963 -1.195 0.736 1.019 4.414 4.752 3.298 0.287
O5 -0.353 -0.261 1.267 -0.338 -0.279 1.263 0.312 -1.402 0.731 0.013
C6 1.024 0.134 1.330 1.042 0.099 1.271 -0.170 -3.500 -4.302 0.187
C7 1.439 0.382 -0.142 1.511 0.439 -0.112 4.320 4.944 1.289 0.316
C8 2.371 1.450 -0.371 2.308 1.480 -0.346 -2.868 -2.734 0.409 0.054
C9 1.011 -0.510 -1.216 1.006 -0.465 -1.208 -1.780 4.040 -2.901 0.084
O10 0.939 -1.762 -0.835 0.987 -1.830 -0.826 2.172 -3.971 -0.648 0.184
H11 -3.241 -2.744 -1.074 -3.241 -2.742 -1.082 0.476 2.137 1.024 -0.002
H12 -3.020 1.343 0.242 -3.037 1.358 0.266 0.011 0.356 -0.067 0.002
H13 -0.976 1.748 1.343 -0.909 1.712 1.395 -0.087 -1.768 -0.526 0.015
H14 1.163 0.960 1.915 1.203 0.931 1.961 0.549 1.873 1.714 0.023
H15 1.575 -0.811 1.563 1.564 -0.779 1.645 -0.525 1.027 0.705 0.048
H16 2.698 1.675 -1.386 2.686 1.684 -1.338 0.120 -0.153 0.310 0.006
H17 2.672 2.110 0.439 2.608 2.152 0.447 -0.102 -0.120 -0.207 0.000
H18 1.655 -0.354 -2.159 1.657 -0.382 -2.077 -0.729 -0.489 1.538 0.069
H19 -0.027 -0.108 -1.533 0.004 -0.143 -1.508 1.153 -0.554 0.167 0.030
H20 0.202 -1.938 -0.314 0.182 -1.964 -0.317 -1.987 -0.197 1.269 0.021

Sum of the work: 1.971 eV. Energy above the relaxed shape: 1.928 eV